Computed enthalpies of homolysis (isolated molecules, 298.15 K, some bonds left out, ±0.02 eV):

O=CCOC(=S)CC1CO1

bond: radicals formed; enthalpy of homolysis (eV)
C-O: [CH2]C=O + [O]C(=S)CC1CO1; 2.408
C-C: formyl radical ([CH]=O) + [CH2]OC(=S)CC1CO1; 3.497
C-C: [CH2]C(=S)OCC=O + [CH]1CO1; 3.681
C-H: O=CCOC(=S)[CH]C1CO1 + hydrogen atom ([H]); 3.764
C-C: O=CCO[C]=S + [CH2]C1CO1; 3.819
C-H: O=C[CH]OC(=S)CC1CO1 + hydrogen atom ([H]); 3.880
C-H: O=[C]COC(=S)CC1CO1 + hydrogen atom ([H]); 3.885
C-O: [O]CC=O + S=[C]CC1CO1; 4.096
C-H: O=CCOC(=S)C[C]1CO1 + hydrogen atom ([H]); 4.438
C-H: O=CCOC(=S)CC1[CH]O1 + hydrogen atom ([H]); 4.506

O=CN1CCN(Cc2ccccc2)CC1

C-N: O=CN1CC[N]CC1 + benzyl radical ([CH2]c1ccccc1); 3.055
C-H: O=CN1CCN([CH]c2ccccc2)CC1 + hydrogen atom ([H]); 3.695
C-H: O=CN1C[CH]N(Cc2ccccc2)CC1 + hydrogen atom ([H]); 4.046
C-H: O=[C]N1CCN(Cc2ccccc2)CC1 + hydrogen atom ([H]); 4.088
C-H: O=CN1[CH]CN(Cc2ccccc2)CC1 + hydrogen atom ([H]); 4.093
C-N: formyl radical ([CH]=O) + c1ccc(CN2CC[N]CC2)cc1; 4.121
C-C: [CH2]N1CCN(C=O)CC1 + phenyl radical ([c]1ccccc1); 4.170
C-H: O=CN1CCN(Cc2c[c]ccc2)CC1 + hydrogen atom ([H]); 4.885
C-H: O=CN1CCN(Cc2[c]cccc2)CC1 + hydrogen atom ([H]); 4.888
C-H: O=CN1CCN(Cc2cc[c]cc2)CC1 + hydrogen atom ([H]); 4.894

CSc1ccc2cc(N)oc2c1

C-S: methyl radical ([CH3]) + Nc1cc2ccc([S])cc2o1; 2.744
N-H: CSc1ccc2cc([NH])oc2c1 + hydrogen atom ([H]); 3.383
C-S: C[S] + Nc1cc2cc[c]cc2o1; 3.737
C-H: [CH2]Sc1ccc2cc(N)oc2c1 + hydrogen atom ([H]); 4.040
C-N: CSc1ccc2c[c]oc2c1 + amino radical ([NH2]); 4.878
C-H: CSc1[c]cc2cc(N)oc2c1 + hydrogen atom ([H]); 4.881
C-H: CSc1c[c]c2cc(N)oc2c1 + hydrogen atom ([H]); 4.912
C-H: CSc1[c]c2oc(N)cc2cc1 + hydrogen atom ([H]); 4.959
C-H: CSc1ccc2[c]c(N)oc2c1 + hydrogen atom ([H]); 5.247

C1CC2NCSC2N1

C-H: [CH]1CC2NCSC2N1 + hydrogen atom ([H]); 3.893
C-H: [CH]1NC2CCNC2S1 + hydrogen atom ([H]); 3.902
C-H: C1CC2NCS[C]2N1 + hydrogen atom ([H]); 3.936
N-H: C1CC2NCSC2[N]1 + hydrogen atom ([H]); 4.045
N-H: C1CC2[N]CSC2N1 + hydrogen atom ([H]); 4.088
C-H: C1C[C]2NCSC2N1 + hydrogen atom ([H]); 4.168
C-H: [CH]1CNC2SCNC12 + hydrogen atom ([H]); 4.296

CCCC(O)CCC(F)(F)F

C-C: [CH2]CC + O[CH]CCC(F)(F)F; 3.772
C-C: CCC[CH]O + [CH2]CC(F)(F)F; 3.819
C-C: methyl radical ([CH3]) + [CH2]CC(O)CCC(F)(F)F; 3.845
C-C: ethyl radical ([CH2]C) + [CH2]C(O)CCC(F)(F)F; 3.871
C-C: [CH2]C(O)CCC + [CH2]C(F)(F)F; 4.081
C-H: CCC[C](O)CCC(F)(F)F + hydrogen atom ([H]); 4.102
C-O: CCC[CH]CCC(F)(F)F + hydroxyl radical ([OH]); 4.169
C-H: C[CH]CC(O)CCC(F)(F)F + hydrogen atom ([H]); 4.238
C-H: CC[CH]C(O)CCC(F)(F)F + hydrogen atom ([H]); 4.321
C-H: CCCC(O)[CH]CC(F)(F)F + hydrogen atom ([H]); 4.387
C-C: [CH2]CC(O)CCC + F[C](F)F; 4.402
C-H: [CH2]CCC(O)CCC(F)(F)F + hydrogen atom ([H]); 4.423
C-H: CCCC(O)C[CH]C(F)(F)F + hydrogen atom ([H]); 4.429
O-H: CCCC([O])CCC(F)(F)F + hydrogen atom ([H]); 4.640
C-F: CCCC(O)CC[C](F)F + fluorine atom ([F]); 5.558

CC(=O)CNc1cccc(C(N)=O)c1

C-N: [CH2]C(C)=O + [NH]c1cccc(C(N)=O)c1; 3.029
C-C: acetyl radical (C[C]=O) + [CH2]Nc1cccc(C(N)=O)c1; 3.307
C-H: CC(=O)[CH]Nc1cccc(C(N)=O)c1 + hydrogen atom ([H]); 3.324
C-C: methyl radical ([CH3]) + NC(=O)c1cccc(NC[C]=O)c1; 3.761
N-H: CC(=O)C[N]c1cccc(C(N)=O)c1 + hydrogen atom ([H]); 3.983
C-H: [CH2]C(=O)CNc1cccc(C(N)=O)c1 + hydrogen atom ([H]); 4.171
C-N: CC(=O)CNc1cccc([C]=O)c1 + amino radical ([NH2]); 4.255
C-C: CC(=O)CNc1c[c]ccc1 + N[C]=O; 4.393
C-N: CC(=O)C[NH] + NC(=O)c1c[c]ccc1; 4.452
N-H: CC(=O)CNc1cccc(C([NH])=O)c1 + hydrogen atom ([H]); 4.793
C-H: CC(=O)CNc1cc[c]c(C(N)=O)c1 + hydrogen atom ([H]); 4.854
C-H: CC(=O)CNc1[c]c(C(N)=O)ccc1 + hydrogen atom ([H]); 4.870
C-H: CC(=O)CNc1c[c]cc(C(N)=O)c1 + hydrogen atom ([H]); 4.884
C-H: CC(=O)CNc1[c]ccc(C(N)=O)c1 + hydrogen atom ([H]); 4.927

CS(=O)(=O)C(N)C(=O)OCBr

C-S: C[S](=O)=O + N[CH]C(=O)OCBr; 2.112
C-Br: [CH2]OC(=O)C(N)S(C)(=O)=O + bromine atom ([Br]); 2.930
C-C: CS(=O)(=O)[CH]N + O=[C]OCBr; 3.507
C-H: CS(=O)(=O)[C](N)C(=O)OCBr + hydrogen atom ([H]); 3.569
C-N: CS(=O)(=O)[CH]C(=O)OCBr + amino radical ([NH2]); 3.793
C-O: CS(=O)(=O)C(N)C([O])=O + [CH2]Br; 3.836
C-O: CS(=O)(=O)C(N)[C]=O + [O]CBr; 4.205
C-H: CS(=O)(=O)C(N)C(=O)O[CH]Br + hydrogen atom ([H]); 4.311
N-H: CS(=O)(=O)C([NH])C(=O)OCBr + hydrogen atom ([H]); 4.492
C-H: [CH2]S(=O)(=O)C(N)C(=O)OCBr + hydrogen atom ([H]); 4.526